Calculated bond lengths and angles (gas phase, atoms numbered as in the SMILES, hydrogens last)

NS(=O)(=O)c1cccc2c1CCCC2:

{"bond": "N1-S2", "length_angstrom": 1.651}
{"bond": "S2=O3", "length_angstrom": 1.429}
{"bond": "S2=O4", "length_angstrom": 1.428}
{"bond": "S2-C5", "length_angstrom": 1.768}
{"bond": "C5:C6", "length_angstrom": 1.389}
{"bond": "C6:C7", "length_angstrom": 1.389}
{"bond": "C7:C8", "length_angstrom": 1.383}
{"bond": "C8:C9", "length_angstrom": 1.397}
{"bond": "C9:C10", "length_angstrom": 1.400}
{"bond": "C10-C11", "length_angstrom": 1.511}
{"bond": "C11-C12", "length_angstrom": 1.522}
{"bond": "C12-C13", "length_angstrom": 1.519}
{"bond": "C13-C14", "length_angstrom": 1.520}
{"bond": "C10:C5", "length_angstrom": 1.408}
{"bond": "C14-C9", "length_angstrom": 1.511}

{"angle": "N1-S2-O3", "value_degrees": 108.6}
{"angle": "N1-S2-O4", "value_degrees": 105.8}
{"angle": "N1-S2-C5", "value_degrees": 103.6}
{"angle": "O3-S2-O4", "value_degrees": 120.9}
{"angle": "O3-S2-C5", "value_degrees": 107.3}
{"angle": "O4-S2-C5", "value_degrees": 109.4}
{"angle": "S2-C5-C6", "value_degrees": 115.8}
{"angle": "S2-C5-C10", "value_degrees": 121.8}
{"angle": "C6-C5-C10", "value_degrees": 122.4}
{"angle": "C5-C6-C7", "value_degrees": 119.3}
{"angle": "C6-C7-C8", "value_degrees": 119.3}
{"angle": "C7-C8-C9", "value_degrees": 121.7}
{"angle": "C8-C9-C10", "value_degrees": 119.9}
{"angle": "C8-C9-C14", "value_degrees": 118.2}

NS(=O)(=O)c1cccc2c1COCC2:

{"bond": "N1-S2", "length_angstrom": 1.648}
{"bond": "S2=O3", "length_angstrom": 1.428}
{"bond": "S2=O4", "length_angstrom": 1.428}
{"bond": "S2-C5", "length_angstrom": 1.766}
{"bond": "C5:C6", "length_angstrom": 1.389}
{"bond": "C6:C7", "length_angstrom": 1.390}
{"bond": "C7:C8", "length_angstrom": 1.385}
{"bond": "C8:C9", "length_angstrom": 1.396}
{"bond": "C9:C10", "length_angstrom": 1.397}
{"bond": "C10-C11", "length_angstrom": 1.513}
{"bond": "C11-O12", "length_angstrom": 1.411}
{"bond": "O12-C13", "length_angstrom": 1.414}
{"bond": "C13-C14", "length_angstrom": 1.514}
{"bond": "C10:C5", "length_angstrom": 1.404}
{"bond": "C14-C9", "length_angstrom": 1.508}

{"angle": "N1-S2-O3", "value_degrees": 105.5}
{"angle": "N1-S2-O4", "value_degrees": 109.2}
{"angle": "N1-S2-C5", "value_degrees": 103.2}
{"angle": "O3-S2-O4", "value_degrees": 121.2}
{"angle": "O3-S2-C5", "value_degrees": 108.9}
{"angle": "O4-S2-C5", "value_degrees": 107.4}
{"angle": "S2-C5-C6", "value_degrees": 116.7}
{"angle": "S2-C5-C10", "value_degrees": 121.4}
{"angle": "C6-C5-C10", "value_degrees": 121.9}
{"angle": "C5-C6-C7", "value_degrees": 119.3}
{"angle": "C6-C7-C8", "value_degrees": 119.5}
{"angle": "C7-C8-C9", "value_degrees": 121.3}
{"angle": "C8-C9-C10", "value_degrees": 119.9}
{"angle": "C8-C9-C14", "value_degrees": 119.9}

NS(=O)(=O)c1cccc2c3c(cc(Cl)c12)CCC3:

{"bond": "N1-S2", "length_angstrom": 1.633}
{"bond": "S2=O3", "length_angstrom": 1.421}
{"bond": "S2=O4", "length_angstrom": 1.427}
{"bond": "S2-C5", "length_angstrom": 1.796}
{"bond": "C5:C6", "length_angstrom": 1.377}
{"bond": "C6:C7", "length_angstrom": 1.405}
{"bond": "C7:C8", "length_angstrom": 1.363}
{"bond": "C8:C9", "length_angstrom": 1.417}
{"bond": "C9:C10", "length_angstrom": 1.413}
{"bond": "C10:C11", "length_angstrom": 1.369}
{"bond": "C11:C12", "length_angstrom": 1.398}
{"bond": "C12:C13", "length_angstrom": 1.377}
{"bond": "C13-Cl14", "length_angstrom": 1.738}
{"bond": "C13:C15", "length_angstrom": 1.432}
{"bond": "C11-C16", "length_angstrom": 1.504}
{"bond": "C16-C17", "length_angstrom": 1.539}
{"bond": "C17-C18", "length_angstrom": 1.541}
{"bond": "C15:C5", "length_angstrom": 1.443}
{"bond": "C15:C9", "length_angstrom": 1.439}
{"bond": "C18-C10", "length_angstrom": 1.508}

{"angle": "N1-S2-O3", "value_degrees": 108.8}
{"angle": "N1-S2-O4", "value_degrees": 104.1}
{"angle": "N1-S2-C5", "value_degrees": 108.8}
{"angle": "O3-S2-O4", "value_degrees": 120.8}
{"angle": "O3-S2-C5", "value_degrees": 107.4}
{"angle": "O4-S2-C5", "value_degrees": 106.5}
{"angle": "S2-C5-C6", "value_degrees": 111.9}
{"angle": "S2-C5-C15", "value_degrees": 127.0}
{"angle": "C6-C5-C15", "value_degrees": 120.6}
{"angle": "C5-C6-C7", "value_degrees": 122.1}
{"angle": "C6-C7-C8", "value_degrees": 119.0}
{"angle": "C7-C8-C9", "value_degrees": 121.1}
{"angle": "C8-C9-C10", "value_degrees": 118.6}
{"angle": "C8-C9-C15", "value_degrees": 120.8}

NS(=O)(=O)c1cccc2cc(/C(=N/O)C(F)(F)F)ccc12:

{"bond": "N1-S2", "length_angstrom": 1.646}
{"bond": "S2=O3", "length_angstrom": 1.428}
{"bond": "S2=O4", "length_angstrom": 1.427}
{"bond": "S2-C5", "length_angstrom": 1.767}
{"bond": "C5:C6", "length_angstrom": 1.372}
{"bond": "C6:C7", "length_angstrom": 1.411}
{"bond": "C7:C8", "length_angstrom": 1.367}
{"bond": "C8:C9", "length_angstrom": 1.418}
{"bond": "C9:C10", "length_angstrom": 1.414}
{"bond": "C10:C11", "length_angstrom": 1.373}
{"bond": "C11-C12", "length_angstrom": 1.477}
{"bond": "C12=N13", "length_angstrom": 1.281}
{"bond": "N13-O14", "length_angstrom": 1.384}
{"bond": "C12-C15", "length_angstrom": 1.523}
{"bond": "C15-F16", "length_angstrom": 1.336}
{"bond": "C15-F17", "length_angstrom": 1.333}
{"bond": "C15-F18", "length_angstrom": 1.330}
{"bond": "C11:C19", "length_angstrom": 1.416}
{"bond": "C19:C20", "length_angstrom": 1.369}
{"bond": "C20:C21", "length_angstrom": 1.418}
{"bond": "C21:C5", "length_angstrom": 1.427}
{"bond": "C21:C9", "length_angstrom": 1.420}

{"angle": "N1-S2-O3", "value_degrees": 105.8}
{"angle": "N1-S2-O4", "value_degrees": 109.3}
{"angle": "N1-S2-C5", "value_degrees": 102.7}
{"angle": "O3-S2-O4", "value_degrees": 121.1}
{"angle": "O3-S2-C5", "value_degrees": 109.3}
{"angle": "O4-S2-C5", "value_degrees": 107.1}
{"angle": "S2-C5-C6", "value_degrees": 116.6}
{"angle": "S2-C5-C21", "value_degrees": 121.9}
{"angle": "C6-C5-C21", "value_degrees": 121.5}
{"angle": "C5-C6-C7", "value_degrees": 120.4}
{"angle": "C6-C7-C8", "value_degrees": 119.9}
{"angle": "C7-C8-C9", "value_degrees": 120.9}
{"angle": "C8-C9-C10", "value_degrees": 120.3}
{"angle": "C8-C9-C21", "value_degrees": 120.1}

NS(=O)(=O)c1cccc2cc(NC(=O)c3cn[nH]n3)nnc12:

{"bond": "N1-S2", "length_angstrom": 1.624}
{"bond": "S2=O3", "length_angstrom": 1.422}
{"bond": "S2=O4", "length_angstrom": 1.426}
{"bond": "S2-C5", "length_angstrom": 1.778}
{"bond": "C5:C6", "length_angstrom": 1.367}
{"bond": "C6:C7", "length_angstrom": 1.419}
{"bond": "C7:C8", "length_angstrom": 1.365}
{"bond": "C8:C9", "length_angstrom": 1.421}
{"bond": "C9:C10", "length_angstrom": 1.400}
{"bond": "C10:C11", "length_angstrom": 1.379}
{"bond": "C11-N12", "length_angstrom": 1.389}
{"bond": "N12-C13", "length_angstrom": 1.365}
{"bond": "C13=O14", "length_angstrom": 1.217}
{"bond": "C13-C15", "length_angstrom": 1.478}
{"bond": "C15:C16", "length_angstrom": 1.401}
{"bond": "C16:N17", "length_angstrom": 1.330}
{"bond": "N17:N18", "length_angstrom": 1.325}
{"bond": "N18:N19", "length_angstrom": 1.315}
{"bond": "C11:N20", "length_angstrom": 1.357}
{"bond": "N20:N21", "length_angstrom": 1.298}
{"bond": "N21:C22", "length_angstrom": 1.357}
{"bond": "C22:C5", "length_angstrom": 1.427}
{"bond": "C22:C9", "length_angstrom": 1.413}
{"bond": "N19:C15", "length_angstrom": 1.335}

{"angle": "N1-S2-O3", "value_degrees": 107.4}
{"angle": "N1-S2-O4", "value_degrees": 106.8}
{"angle": "N1-S2-C5", "value_degrees": 107.1}
{"angle": "O3-S2-O4", "value_degrees": 121.8}
{"angle": "O3-S2-C5", "value_degrees": 106.4}
{"angle": "O4-S2-C5", "value_degrees": 106.4}
{"angle": "S2-C5-C6", "value_degrees": 118.4}
{"angle": "S2-C5-C22", "value_degrees": 121.5}
{"angle": "C6-C5-C22", "value_degrees": 120.0}
{"angle": "C5-C6-C7", "value_degrees": 120.4}
{"angle": "C6-C7-C8", "value_degrees": 120.8}
{"angle": "C7-C8-C9", "value_degrees": 119.9}
{"angle": "C8-C9-C10", "value_degrees": 123.1}
{"angle": "C8-C9-C22", "value_degrees": 119.5}

NS(=O)(=O)c1cccc2cccc(NS(=O)(=O)c3ccccc3)c12:

{"bond": "N1-S2", "length_angstrom": 1.621}
{"bond": "S2=O3", "length_angstrom": 1.426}
{"bond": "S2=O4", "length_angstrom": 1.438}
{"bond": "S2-C5", "length_angstrom": 1.788}
{"bond": "C5:C6", "length_angstrom": 1.376}
{"bond": "C6:C7", "length_angstrom": 1.406}
{"bond": "C7:C8", "length_angstrom": 1.362}
{"bond": "C8:C9", "length_angstrom": 1.417}
{"bond": "C9:C10", "length_angstrom": 1.415}
{"bond": "C10:C11", "length_angstrom": 1.366}
{"bond": "C11:C12", "length_angstrom": 1.401}
{"bond": "C12:C13", "length_angstrom": 1.377}
{"bond": "C13-N14", "length_angstrom": 1.410}
{"bond": "N14-S15", "length_angstrom": 1.622}
{"bond": "S15=O16", "length_angstrom": 1.423}
{"bond": "S15=O17", "length_angstrom": 1.436}
{"bond": "S15-C18", "length_angstrom": 1.761}
{"bond": "C18:C19", "length_angstrom": 1.390}
{"bond": "C19:C20", "length_angstrom": 1.391}
{"bond": "C20:C21", "length_angstrom": 1.390}
{"bond": "C21:C22", "length_angstrom": 1.393}
{"bond": "C22:C23", "length_angstrom": 1.387}
{"bond": "C13:C24", "length_angstrom": 1.433}
{"bond": "C24:C5", "length_angstrom": 1.443}
{"bond": "C24:C9", "length_angstrom": 1.431}
{"bond": "C23:C18", "length_angstrom": 1.393}

{"angle": "N1-S2-O3", "value_degrees": 106.9}
{"angle": "N1-S2-O4", "value_degrees": 109.6}
{"angle": "N1-S2-C5", "value_degrees": 105.5}
{"angle": "O3-S2-O4", "value_degrees": 119.2}
{"angle": "O3-S2-C5", "value_degrees": 107.2}
{"angle": "O4-S2-C5", "value_degrees": 107.6}
{"angle": "S2-C5-C6", "value_degrees": 112.1}
{"angle": "S2-C5-C24", "value_degrees": 127.1}
{"angle": "C6-C5-C24", "value_degrees": 120.8}
{"angle": "C5-C6-C7", "value_degrees": 121.9}
{"angle": "C6-C7-C8", "value_degrees": 119.2}
{"angle": "C7-C8-C9", "value_degrees": 121.1}
{"angle": "C8-C9-C10", "value_degrees": 117.9}
{"angle": "C8-C9-C24", "value_degrees": 120.9}